Computed geometry (isolated molecules, Å, at the energy minimum)

48
C19H24N2O3
C 0.40 -0.71 0.04
C -0.97 -2.57 -3.38
H -1.37 2.87 2.32
O 1.10 3.37 -2.37
C -2.90 -2.76 -1.98
H 3.08 0.80 2.19
C 0.88 2.07 0.11
H 1.06 3.14 0.11
C 0.94 1.38 -1.09
H -3.61 -1.52 -3.40
H -1.14 0.90 3.61
H -0.72 -1.22 2.66
C 0.51 1.91 2.68
H 1.00 -1.13 2.96
H -0.37 -1.76 -3.80
C -0.08 0.71 3.48
H 0.02 3.94 2.15
H -3.54 -2.30 -1.22
H 0.62 -2.74 0.80
H 0.19 3.92 4.38
H -2.32 -2.23 -5.11
H -2.90 -3.84 -1.80
H 0.35 0.62 4.47
H -1.50 -1.14 -1.85
H 2.68 0.40 3.85
C 0.38 -0.01 1.24
C 2.97 1.22 3.19
H 3.90 1.65 3.52
H -0.70 -3.90 -0.77
N 1.71 1.45 -3.40
N -3.40 -2.51 -3.32
H -0.34 -3.47 -3.37
C -0.63 -2.82 -0.87
H 2.04 2.01 -4.17
C -0.41 3.13 2.75
C 1.26 2.17 -2.33
C 1.90 2.28 3.20
O -0.64 3.55 4.07
H 2.13 0.55 -3.27
C 0.15 -2.16 0.01
C 0.60 1.36 1.27
C -1.46 -2.23 -1.96
C 0.13 -0.55 2.62
C -2.27 -2.82 -4.20
C 0.71 0.00 -1.13
H 0.74 -0.53 -2.07
H -2.33 -3.87 -4.48
O 2.13 3.39 3.63

Structure: CC(=O)[C@]1(CO)CCc2c(/C=C\[C@H]3CCNC3)cc(C(N)=O)cc21